# Computed proton affinities (isolated molecules, 298.15 K, from a machine-learned potential, ±2 kJ/mol)

## CC(=O)NCC(=O)C=CCC1CC1

ion formed	atom	proton affinity (kJ/mol)
CC(=[OH+])NCC(=O)C=CCC1CC1	O	919

## COCNC(=O)NCS

ion formed	atom	proton affinity (kJ/mol)
COCNC(=[OH+])NCS	O	900